Reaction enthalpies from bond strengths (computed, gas phase, 298.15 K, bond dissociation enthalpies in kJ/mol, from a machine-learned potential, ±2 kJ/mol):

C=CC=C(C)O + [H][H] (hydrogen) -> O (water) + C=CC=CC: ΔH -57.6 kJ/mol
  broken: O-C in C=CC=C(C)O 458.5, H-H in [H][H] (hydrogen) 435.4
  formed: O-H in O (water) 496.4, C-H in C=CC=CC 455.1

C=C(C=CB(O)O)OC + O (water) -> COC(C=CB(O)O)=CO + [H][H] (hydrogen): ΔH 78.8 kJ/mol
  broken: C-H in C=C(C=CB(O)O)OC 475.4, O-H in O (water) 496.4
  formed: C-O in COC(C=CB(O)O)=CO 457.6, H-H in [H][H] (hydrogen) 435.4

N#CC1CCN(N)C1 + BrBr (bromine) -> NBr + N#CC1CCN(Br)C1: ΔH 41.8 kJ/mol
  broken: N-N in N#CC1CCN(N)C1 254.5, Br-Br in BrBr (bromine) 192.5
  formed: N-Br in NBr 217.8, N-Br in N#CC1CCN(Br)C1 187.4